Conformers of C(=Cc1ccncc1)=Cc1cccs1, calculated (isolated molecules, atoms numbered as in the SMILES, hydrogens last, machine-learned potential, ±0.004 eV):

{"conformer": "1", "shape": "C1-C2-C3-C4 -173°; C1-C9-C10-C11 -177°", "energy_above_the_lowest_ev": 0.000}
{"conformer": "2", "shape": "C1-C2-C3-C4 -2°; C1-C9-C10-C11 -3°", "energy_above_the_lowest_ev": 0.036}